Conformers (computed, isolated molecules, atoms numbered as in the SMILES, hydrogens last, machine-learned potential, ±0.4 kJ/mol)

C=C(C)[C@@H]1C=C[C@H](Cl)C=C1:

conformer: shape; relative energy (kJ/mol)
1: C1-C2-C4-C5 -118°; 0.0
2: C1-C2-C4-C5 63°; 9.2

C=C(C)[C@@H]1C=C[C@@H](Cl)C=C1:

1: C1-C2-C4-C5 -117°; 0.0
2: C1-C2-C4-C5 23°; 4.3

O[C@H](c1cccc(Oc2ccccc2)c1)[C@H]1CC[C@@H]2CCC[C@H]2C1:

conformer: shape | relative energy (kJ/mol)
1: H25-O1-C2-C3 -50°; O1-C2-C3-C4 131°; C6-C7-O8-C9 -31°; C7-O8-C9-C10 -49°; O1-C2-C16-C17 178°; C2 on C16 equatorial; C20 on C19 equatorial; C22 on C23 equatorial | 0.0
2: H25-O1-C2-C3 -49°; O1-C2-C3-C4 133°; C6-C7-O8-C9 13°; C7-O8-C9-C10 -112°; O1-C2-C16-C17 179°; C2 on C16 equatorial; C20 on C19 equatorial; C22 on C23 equatorial | 0.3
3: H25-O1-C2-C3 -52°; O1-C2-C3-C4 149°; C6-C7-O8-C9 -143°; C7-O8-C9-C10 -140°; O1-C2-C16-C17 64°; C2 on C16 equatorial; C20 on C19 equatorial; C22 on C23 equatorial | 0.9
4: H25-O1-C2-C3 -60°; O1-C2-C3-C4 -25°; C6-C7-O8-C9 -88°; C7-O8-C9-C10 -6°; O1-C2-C16-C17 -64°; C2 on C16 equatorial; C20 on C19 equatorial; C22 on C23 equatorial | 1.8
5: H25-O1-C2-C3 -52°; O1-C2-C3-C4 -33°; C6-C7-O8-C9 12°; C7-O8-C9-C10 -112°; O1-C2-C16-C17 64°; C2 on C16 equatorial; C20 on C19 equatorial; C22 on C23 equatorial | 2.0

O[C@H](c1cccc(Oc2ccccc2)c1)[C@H]1CC[C@@H]2CCC[C@@H]2C1:

1: H25-O1-C2-C3 -59°; O1-C2-C3-C4 -20°; C6-C7-O8-C9 -178°; C7-O8-C9-C10 -93°; O1-C2-C16-C17 -63°; C2 on C16 equatorial; C20 on C19 equatorial; C22 on C23 axial | 0.0
2: H25-O1-C2-C3 -58°; O1-C2-C3-C4 160°; C6-C7-O8-C9 28°; C7-O8-C9-C10 53°; O1-C2-C16-C17 -62°; C2 on C16 equatorial; C20 on C19 equatorial; C22 on C23 axial | 0.6
3: H25-O1-C2-C3 -59°; O1-C2-C3-C4 158°; C6-C7-O8-C9 -40°; C7-O8-C9-C10 142°; O1-C2-C16-C17 -64°; C2 on C16 equatorial; C20 on C19 equatorial; C22 on C23 axial | 0.9
4: H25-O1-C2-C3 175°; O1-C2-C3-C4 146°; C6-C7-O8-C9 -149°; C7-O8-C9-C10 -142°; O1-C2-C16-C17 63°; C2 on C16 equatorial; C20 on C19 equatorial; C22 on C23 axial | 3.9
5: H25-O1-C2-C3 175°; O1-C2-C3-C4 -32°; C6-C7-O8-C9 13°; C7-O8-C9-C10 -110°; O1-C2-C16-C17 64°; C2 on C16 equatorial; C20 on C19 equatorial; C22 on C23 axial | 6.2

O[C@H](c1cccc(Oc2ccccc2)c1)[C@@H]1CC[C@H]2CCC[C@@H]2C1:

1: H25-O1-C2-C3 -51°; O1-C2-C3-C4 -44°; C6-C7-O8-C9 -144°; C7-O8-C9-C10 41°; O1-C2-C16-C17 -58°; C2 on C16 equatorial; C20 on C19 equatorial; C22 on C23 equatorial | 0.0
2: H25-O1-C2-C3 -54°; O1-C2-C3-C4 -28°; C6-C7-O8-C9 -130°; C7-O8-C9-C10 30°; O1-C2-C16-C17 -167°; C2 on C16 equatorial; C20 on C19 equatorial; C22 on C23 equatorial | 2.3
3: H25-O1-C2-C3 -49°; O1-C2-C3-C4 -49°; C6-C7-O8-C9 13°; C7-O8-C9-C10 -109°; O1-C2-C16-C17 -58°; C2 on C16 equatorial; C20 on C19 equatorial; C22 on C23 equatorial | 3.5
4: H25-O1-C2-C3 -53°; O1-C2-C3-C4 -32°; C6-C7-O8-C9 -42°; C7-O8-C9-C10 -39°; O1-C2-C16-C17 -168°; C2 on C16 equatorial; C20 on C19 equatorial; C22 on C23 equatorial | 5.0
5: H25-O1-C2-C3 -52°; O1-C2-C3-C4 -34°; C6-C7-O8-C9 -34°; C7-O8-C9-C10 -47°; O1-C2-C16-C17 -171°; C2 on C16 equatorial; C20 on C19 equatorial; C22 on C23 equatorial | 5.1

O=C(Nc1[nH]ccc1/C=N/O)C1CC1:

1: O1-C2-N3-C4 0°; C2-N3-C4-N5 0°; C7-C8-C9-N10 -180°; C9-N10-O11-H20 180°; O1-C2-C12-C13 -34°; hydrogen bond N3-H···N10 2.13 Å; hydrogen bond N5-H···O1 2.03 Å | 0.0
2: O1-C2-N3-C4 1°; C2-N3-C4-N5 -1°; C7-C8-C9-N10 -180°; C9-N10-O11-H20 -179°; O1-C2-C12-C13 148°; hydrogen bond N3-H···N10 2.08 Å; hydrogen bond N5-H···O1 2.04 Å | 9.8
3: O1-C2-N3-C4 0°; C2-N3-C4-N5 -1°; C7-C8-C9-N10 0°; C9-N10-O11-H20 -180°; O1-C2-C12-C13 -33°; hydrogen bond N5-H···O1 2.01 Å | 23.1